Computed deprotonation enthalpies (gas phase, 298.15 K, ±0.5 kcal/mol)

OCCOc1cnno1:

ion formed	atom	deprotonation enthalpy (kcal/mol)
[O-]CCOc1cnno1	O	358.0

OCCSc1cscn1:

ion formed	atom	deprotonation enthalpy (kcal/mol)
[O-]CCSc1cscn1	O	371.9

OCCc1cc[nH]c1:

ion formed	atom	deprotonation enthalpy (kcal/mol)
OCCc1cc[n-]c1	N	352.3
[O-]CCc1cc[nH]c1	O	376.4

OCCc1cccnn1:

ion formed	atom	deprotonation enthalpy (kcal/mol)
[O-]CCc1cccnn1	O	366.0

OCCc1ccnnn1:

ion formed	atom	deprotonation enthalpy (kcal/mol)
[O-]CCc1ccnnn1	O	359.7

OCCc1ccns1:

ion formed	atom	deprotonation enthalpy (kcal/mol)
[O-]CCc1ccns1	O	359.8

OCCc1ccoc1:

ion formed	atom	deprotonation enthalpy (kcal/mol)
[O-]CCc1ccoc1	O	371.5

OCCc1ccsc1F:

ion formed	atom	deprotonation enthalpy (kcal/mol)
[O-]CCc1ccsc1F	O	367.8

OCCc1cnccn1:

ion formed	atom	deprotonation enthalpy (kcal/mol)
[O-]CCc1cnccn1	O	368.0

OCCc1cnncn1:

ion formed	atom	deprotonation enthalpy (kcal/mol)
[O-]CCc1cnncn1	O	360.8

OCCc1cnno1:

ion formed	atom	deprotonation enthalpy (kcal/mol)
[O-]CCc1cnno1	O	360.3

OCCc1cnoc1:

ion formed	atom	deprotonation enthalpy (kcal/mol)
[O-]CCc1cnoc1	O	364.9